Electron affinities of radicals, computed (isolated molecules, 298.15 K, ±1.9 kJ/mol)

radical	anion	electron affinity (kJ/mol)
CC([CH]C(=O)O)CBr	CC([CH-]C(=O)O)CBr	214
CC(CBr)CC([O])=O	CC(CBr)CC(=O)[O-]	354
CC([CH]C(N)=O)CBr	CC([CH-]C(N)=O)CBr	192
CC(CBr)CC([NH])=O	CC(CBr)CC([NH-])=O	301
CC([CH]C=O)CBr	CC([CH-]C=O)CBr	219
CC(CBr)CC[O]	CC(CBr)CC[O-]	216